Calculated positions (Å) and forces (kJ/mol/Å, ±0.9), distorted molecules. Atoms in the order of the SMILES, hydrogens last

## CC#Cc1ccc(P(C)C)cc1

Energy above the relaxed shape: 193.5 kJ/mol

C1: at (2.559, 4.929, -0.607); force (-228.2, 292.2, 288.9)
C2: at (1.904, 3.722, -0.330); force (-141.9, -208.0, 44.2)
C3: at (1.333, 2.678, -0.084); force (67.4, 14.4, -46.6)
C4: at (0.774, 1.379, 0.057); force (-282.4, -42.9, 300.2)
C5: at (0.240, 0.969, 1.406); force (239.4, 261.5, -73.8)
C6: at (-0.362, -0.205, 1.699); force (69.8, 11.0, -440.1)
C7: at (-0.597, -1.079, 0.595); force (-33.4, 61.8, 151.9)
P8: at (-1.488, -2.578, 1.005); force (31.0, -190.9, -73.8)
C9: at (-0.296, -3.879, 0.169); force (-114.4, 333.8, -137.7)
C10: at (-2.904, -2.611, -0.223); force (299.9, 81.9, -300.5)
C11: at (-0.227, -0.650, -0.632); force (-37.8, -182.0, -420.7)
C12: at (0.332, 0.576, -0.971); force (165.7, -3.9, 70.5)
H13: at (2.240, 5.405, -1.481); force (-61.6, 60.6, -129.1)
H14: at (3.543, 4.779, -0.659); force (387.1, -49.7, -29.6)
H15: at (2.409, 5.690, 0.277); force (16.2, -128.2, -155.4)
H16: at (0.481, 1.693, 2.197); force (-20.2, -39.2, -22.0)
H17: at (-0.641, -0.500, 2.613); force (-95.8, -69.7, 324.4)
H18: at (-0.775, -4.800, 0.209); force (-49.2, -174.4, 22.1)
H19: at (-0.191, -3.559, -0.920); force (0.7, -46.5, 127.9)
H20: at (0.641, -3.804, 0.667); force (65.9, -27.3, 36.7)
H21: at (-3.353, -3.584, -0.223); force (-39.7, -30.8, 4.3)
H22: at (-2.451, -2.381, -1.404); force (-132.2, -67.2, 316.4)
H23: at (-3.557, -1.807, 0.030); force (-69.7, 32.5, 7.3)
H24: at (-0.363, -1.347, -1.574); force (-2.3, 115.7, 199.0)
H25: at (0.716, 0.790, -1.945); force (-34.1, -4.2, -64.8)

## N#CCC1=C[C@H]1CN

Energy above the relaxed shape: 35.6 kJ/mol

N1: at (0.557, 0.863, 3.837); force (0.2, 2.8, -10.3)
C2: at (0.597, 1.069, 2.700); force (0.2, -3.0, 11.1)
C3: at (0.648, 1.306, 1.257); force (-1.4, 1.8, -0.5)
C4: at (0.711, 0.042, 0.492); force (-4.6, -378.5, 3.7)
C5: at (0.686, -1.328, 0.493); force (30.0, 778.3, -300.4)
C6: at (0.728, -0.549, -0.883); force (-11.2, -55.9, 99.4)
C7: at (-0.504, -0.456, -1.761); force (0.0, -4.5, 4.3)
N8: at (-1.675, -0.118, -0.958); force (-0.9, -0.9, 1.1)
H9: at (-0.243, 1.855, 0.951); force (-0.7, 0.9, -0.4)
H10: at (1.511, 1.933, 1.029); force (0.7, 0.5, -0.1)
H11: at (0.641, -2.191, 0.971); force (-18.1, -342.8, 190.2)
H12: at (1.662, -0.556, -1.441); force (1.7, -3.5, 3.0)
H13: at (-0.355, 0.346, -2.486); force (1.3, 0.9, 0.1)
H14: at (-0.613, -1.387, -2.330); force (1.9, 2.8, 0.5)
H15: at (-2.494, -0.049, -1.545); force (-0.8, 0.1, -1.7)
H16: at (-1.860, -0.851, -0.284); force (1.8, 1.2, -0.2)

## C#CC(=O)/C(=C\C=C)CF

Energy above the relaxed shape: 19.8 kJ/mol

C1: at (1.629, 2.102, -1.762); force (-43.9, -27.9, 72.4)
C2: at (1.093, 1.790, -0.728); force (-19.6, -59.6, 24.4)
C3: at (0.488, 1.522, 0.598); force (28.4, -89.4, -296.7)
O4: at (0.589, 2.410, 1.373); force (5.9, 193.8, 253.8)
C5: at (-0.237, 0.297, 0.899); force (-21.2, -49.3, 80.7)
C6: at (-0.423, -0.794, 0.132); force (10.9, 23.1, -73.2)
C7: at (0.005, -1.039, -1.256); force (-133.2, -152.1, 204.3)
C8: at (-0.296, -2.225, -1.802); force (-3.6, 1.5, -49.4)
C9: at (-0.770, 0.310, 2.325); force (50.8, -20.9, -31.7)
F10: at (-1.436, -0.872, 2.601); force (-12.2, 24.7, 1.4)
H11: at (2.054, 2.311, -2.687); force (44.2, 29.0, -81.6)
H12: at (-0.995, -1.587, 0.594); force (3.4, -9.8, -6.2)
H13: at (0.536, -0.310, -1.752); force (100.0, 121.2, -103.1)
H14: at (0.017, -2.435, -2.817); force (-6.4, -11.3, 6.2)
H15: at (-0.894, -2.981, -1.292); force (26.8, 25.8, -2.2)
H16: at (0.050, 0.394, 3.037); force (3.7, 0.4, -3.6)
H17: at (-1.419, 1.162, 2.478); force (-34.1, 0.8, 4.6)